Conformers of C=CC/C=C/[C@H](O)CO, calculated (isolated molecules, atoms numbered as in the SMILES, hydrogens last, machine-learned potential, ±0.4 kJ/mol)

| conformer | shape | relative energy (kJ/mol) |
| --- | --- | --- |
| 1 | C1-C2-C3-C4 -116°; C2-C3-C4-C5 -116°; C4-C5-C6-O7 -121°; C5-C6-O7-H18 60°; C5-C6-C8-O9 178° | 0.00 |
| 2 | C1-C2-C3-C4 -116°; C2-C3-C4-C5 8°; C4-C5-C6-O7 -123°; C5-C6-O7-H18 59°; C5-C6-C8-O9 178° | 0.61 |
| 3 | C1-C2-C3-C4 -116°; C2-C3-C4-C5 -117°; C4-C5-C6-O7 -113°; C5-C6-O7-H18 45°; C5-C6-C8-O9 61° | 1.11 |
| 4 | C1-C2-C3-C4 -116°; C2-C3-C4-C5 5°; C4-C5-C6-O7 3°; C5-C6-O7-H18 -85°; C5-C6-C8-O9 68°; hydrogen bond O7-H···O9 2.25 Å | 1.46 |
| 5 | C1-C2-C3-C4 -117°; C2-C3-C4-C5 6°; C4-C5-C6-O7 -116°; C5-C6-O7-H18 42°; C5-C6-C8-O9 61° | 1.89 |